## Geometry and vibrations (calculated, isolated molecules, Å, at the energy minimum)

### C#CC(=O)CC(=O)CC=C, C8H8O2

Vibrational wavenumbers, cm⁻¹: 21, 56, 69, 100, 131, 196, 214, 242, 353, 394, 438, 515, 522, 574, 612, 659, 670, 706, 798, 843, 932, 940, 955, 979, 1025, 1090, 1130, 1168, 1229, 1276, 1305, 1330, 1355, 1434, 1450, 1471, 1690, 1741, 1773, 2154, 3051, 3058, 3107, 3115, 3142, 3150, 3240, 3455
Zero-point energy: 3.711 eV
Entropy at 298.15 K (vibrations below 60 cm^-1 counted as 60): 432.5 J/(mol K)
Rotational constants (GHz): 1.797, 0.991, 0.760

18
C#CC(=O)CC(=O)CC=C
C -0.3904 -1.3088 -1.3371
C -1.6434 -0.8574 -1.3682
H -2.0726 -0.4543 -2.2740
H -2.2695 -0.8860 -0.4860
H 0.2112 -1.2658 -2.2390
H 0.6957 -2.8598 -0.3106
O -0.7268 0.2434 1.8368
H 1.1398 0.8453 -0.6145
C -0.5865 3.5461 0.8149
H 2.0641 0.9610 0.8803
C 1.1958 0.4908 0.4173
C -0.0447 0.9607 1.1400
C 0.2666 -1.8780 -0.1159
H -0.8069 4.5786 0.6959
C 1.3872 -1.0155 0.4365
O 2.4078 -1.4966 0.8701
H -0.4686 -1.9751 0.6847
C -0.3588 2.3715 0.9689

### COC(=O)c1noc2c1[C@]([N+](=O)[O-])(P(C)C)[C@H](NC(C)=O)CCC2, C14H20N3O6P

Vibrational wavenumbers, cm⁻¹: 4, 29, 44, 54, 67, 72, 85, 94, 107, 115, 124, 145, 160, 170, 180, 196, 199, 215, 224, 234, 244, 264, 275, 280, 293, 314, 324, 347, 368, 390, 410, 441, 456, 462, 484, 493, 546, 614, 627, 653, 675, 692, 697, 712, 735, 752, 783, 799, 814, 831, 847, 863, 888, 902, 902, 934, 950, 956, 967, 987, 991, 1005, 1016, 1053, 1057, 1062, 1090, 1118, 1162, 1182, 1183, 1203, 1222, 1236, 1269, 1289, 1304, 1320, 1326, 1340, 1346, 1362, 1373, 1382, 1387, 1406, 1422, 1457, 1461, 1464, 1473, 1476, 1479, 1490, 1494, 1494, 1495, 1499, 1500, 1504, 1513, 1541, 1586, 1640, 1748, 1803, 3033, 3034, 3036, 3048, 3051, 3054, 3064, 3086, 3098, 3115, 3119, 3120, 3131, 3134, 3146, 3147, 3152, 3161, 3184, 3625
Zero-point energy: 9.438 eV
Entropy at 298.15 K (vibrations below 60 cm^-1 counted as 60): 697.6 J/(mol K)
Rotational constants (GHz): 0.263, 0.241, 0.216

44
COC(=O)c1noc2c1[C@]([N+](=O)[O-])(P(C)C)[C@H](NC(C)=O)CCC2
H 1.8405 1.9443 -2.7409
H 1.5845 -3.7442 0.4022
O -1.2507 -3.2315 -1.3466
H 2.8147 -1.0006 1.9329
C 0.5855 3.0639 -1.3703
C -3.1306 -2.8144 0.4520
H -0.4838 3.2022 -1.1935
H 1.2903 -2.9301 -1.1282
H 1.3796 -0.5161 2.8861
N -0.6095 1.3365 0.9329
C 1.8024 -1.2725 2.2276
C 1.2763 2.5673 -0.1022
H -2.8595 2.2374 2.6264
N 2.4160 -0.0709 -0.7763
C 0.7846 1.2646 0.5497
O 2.6461 -0.4906 -1.8978
O 3.2756 0.2652 0.0294
C 0.0466 -0.0434 -1.4636
H -2.3496 -3.2374 1.0799
H 1.1629 3.3307 0.6693
O -2.5861 -1.7343 -0.3205
C 0.0209 0.9064 -2.4415
H -3.5297 -3.5824 -0.2039
H 2.7477 -2.5361 -0.1770
H 1.3412 1.1591 1.4768
C -1.6092 -2.1017 -1.1517
H -3.0353 0.8332 1.5603
H 0.9911 4.0503 -1.5975
N -1.6259 -0.5041 -2.9325
P 0.7019 -1.5611 0.7998
H 2.3474 2.4752 -0.2870
H 0.4267 2.6710 -3.4979
C -2.5100 1.2248 2.4294
H -3.9150 -2.3730 1.0550
C 0.9768 -0.0276 -0.2875
H -1.3078 1.2320 0.2169
H -2.7297 0.6149 3.3003
H 1.8306 -2.2186 2.7708
C -1.0153 1.2548 2.2340
O -0.2325 1.2385 3.1674
C 0.7813 2.1699 -2.5988
O -0.9464 0.6443 -3.3240
C -1.0345 -0.8995 -1.8346
C 1.6899 -2.7964 -0.1254

### C(#CN1CCC[C@H]2CN[C@H]3CCCN[C@]231)c1ccccc1, C18H23N3

Vibrational wavenumbers, cm⁻¹: 23, 27, 30, 86, 113, 131, 143, 172, 203, 216, 258, 274, 291, 310, 358, 387, 393, 409, 440, 462, 470, 483, 500, 508, 523, 540, 571, 594, 610, 629, 639, 666, 704, 756, 763, 782, 811, 854, 858, 859, 874, 884, 895, 916, 927, 932, 977, 988, 989, 998, 1002, 1013, 1024, 1037, 1050, 1076, 1077, 1092, 1094, 1116, 1134, 1137, 1153, 1160, 1170, 1184, 1194, 1197, 1217, 1224, 1243, 1250, 1284, 1296, 1304, 1308, 1325, 1343, 1347, 1352, 1356, 1368, 1377, 1383, 1388, 1392, 1412, 1414, 1437, 1448, 1475, 1482, 1488, 1490, 1493, 1500, 1506, 1511, 1523, 1534, 1616, 1649, 2289, 2968, 2996, 3016, 3031, 3035, 3035, 3043, 3049, 3050, 3066, 3082, 3086, 3089, 3091, 3108, 3113, 3177, 3184, 3193, 3199, 3207, 3531, 3554
Zero-point energy: 10.481 eV
Entropy at 298.15 K (vibrations below 60 cm^-1 counted as 60): 553.6 J/(mol K)
Rotational constants (GHz): 0.558, 0.197, 0.181

44
C(#CN1CCC[C@H]2CN[C@H]3CCCN[C@]231)c1ccccc1
C 2.5182 3.2523 1.0264
H 0.1407 -2.5571 2.2223
N 0.2322 -1.0822 0.7466
H -1.5712 -1.7320 -2.0552
H 0.3608 -0.7276 -3.2484
C 1.5305 2.6415 0.2448
H 0.9432 -1.0642 2.6941
C 0.4446 -1.1437 -2.2431
C 0.6631 0.1787 0.5763
C -2.3479 0.1255 -0.0892
H 0.8420 5.2455 -1.8246
C 2.2921 5.2917 -0.2416
H -0.6121 -3.5980 0.5601
H 0.1620 2.9005 -1.3815
H 1.8105 -2.7605 -2.7260
H -2.0647 0.4992 -2.1002
H -1.2232 0.1282 2.6887
C -2.2061 -1.3271 0.4051
H 2.5857 6.3148 -0.4285
C 0.7481 -3.3121 -0.9477
H -3.3340 -1.0836 2.2243
C 0.8091 -2.6326 -2.3139
C -0.8157 -1.6858 -0.1306
H 2.9894 2.6872 1.8182
C 0.0882 -1.4671 2.1559
C 0.9290 3.3768 -0.7863
H 1.2075 -0.5736 -1.7140
C 1.1241 1.2945 0.4740
H -1.3267 -1.2551 3.7691
H 0.8870 -4.3864 -1.0635
H -2.4707 -2.6005 2.1090
H -1.9896 0.8274 0.6667
C 1.3127 4.6889 -1.0260
H -2.9186 -1.9585 -0.1301
H 3.6533 5.0281 1.3975
H 1.5605 -2.9276 -0.3204
C -0.8845 -1.0623 -1.5205
C -2.3887 -1.5282 1.9067
H 0.1116 -3.1386 -2.9854
N -0.5620 -3.0958 -0.3163
C 2.8903 4.5683 0.7849
C -1.2288 -0.9629 2.7225
N -1.5015 0.2477 -1.3013
H -3.3904 0.3664 -0.2986

### C(#CN1CCC[C@H]2CN[C@H]3CCCN[C@@]231)c1ccccc1, C18H23N3

Vibrational wavenumbers, cm⁻¹: 4, 27, 37, 85, 111, 122, 143, 182, 204, 217, 225, 275, 295, 309, 328, 380, 395, 406, 429, 442, 468, 481, 496, 512, 522, 536, 564, 598, 612, 627, 631, 671, 702, 731, 751, 762, 818, 846, 853, 864, 886, 892, 906, 921, 929, 948, 967, 976, 985, 1001, 1013, 1014, 1043, 1045, 1056, 1064, 1085, 1097, 1108, 1122, 1133, 1135, 1142, 1164, 1172, 1195, 1197, 1201, 1204, 1223, 1227, 1260, 1285, 1299, 1304, 1309, 1319, 1340, 1353, 1360, 1369, 1373, 1376, 1378, 1387, 1399, 1403, 1410, 1431, 1447, 1475, 1479, 1487, 1489, 1496, 1508, 1511, 1518, 1524, 1534, 1616, 1649, 2286, 2972, 2990, 3007, 3016, 3035, 3040, 3044, 3050, 3050, 3079, 3080, 3087, 3092, 3096, 3104, 3106, 3179, 3185, 3195, 3201, 3209, 3559, 3564
Zero-point energy: 10.478 eV
Entropy at 298.15 K (vibrations below 60 cm^-1 counted as 60): 556.6 J/(mol K)
Rotational constants (GHz): 0.630, 0.180, 0.154

44
C(#CN1CCC[C@H]2CN[C@H]3CCCN[C@@]231)c1ccccc1
C 0.5356 -0.6400 1.8902
C -1.9802 -0.6342 1.8940
C 1.2395 2.2045 -0.5960
C 0.4809 0.0043 -1.0369
H 2.5789 3.3608 2.3978
C -1.8666 -3.5147 -3.4681
H 0.3058 -0.5128 -4.5481
H 1.3975 -1.1707 1.4722
H -2.4739 -4.3540 -3.1592
H -0.7449 2.3412 1.1380
C -0.3045 -1.3532 -4.2493
C 1.8072 2.8985 1.7808
C 0.0509 -0.7294 -1.9009
H -0.6991 -2.3367 2.2781
H 2.5599 0.9163 1.8766
H -0.6984 -1.9869 -6.2537
H 2.0545 1.0139 4.2294
C 1.2213 1.0019 3.5271
C 2.2030 2.9690 0.3040
N -0.7300 1.4059 1.5171
H 0.4291 1.6422 3.9154
H 0.2805 2.7356 -0.6633
H -2.0941 -3.9144 -5.5671
C -0.5167 -1.5913 -2.8852
C 1.6308 1.4370 2.1328
C 0.5495 0.7681 1.2774
H -1.9137 0.4288 0.0236
C -1.6543 -3.2687 -4.8207
H 2.2504 4.0027 -0.0412
H -2.0460 -0.3906 2.9548
H 1.6362 2.1373 -1.6068
N 1.0277 0.8264 -0.1227
H -1.4756 -2.8774 -1.4560
N 0.7081 -0.3719 3.3388
C -0.7257 -1.4550 1.6356
H -2.7835 1.2781 1.3055
H 1.3529 -1.0423 3.7288
H 3.2001 2.5395 0.1882
C -0.8707 -2.1852 -5.2050
H 0.8832 3.4520 1.9677
H -2.8687 -1.2020 1.6151
C -1.9141 0.6548 1.0970
C -1.3055 -2.6856 -2.5063
H -0.7176 -1.8015 0.6007